Computed conformers (gas phase, atoms numbered as in the SMILES, hydrogens last, ±0.1 kcal/mol)

**O=C(O)[C@@H](O)Cc1ccco1**

| conformer | shape | relative energy (kcal/mol) |
| --- | --- | --- |
| 1 | O1-C2-O3-H12 -3°; O1-C2-C4-O5 -11°; C2-C4-O5-H14 16°; C2-C4-C6-C7 -57°; C4-C6-C7-C8 -94°; hydrogen bond O5-H···O1 2.10 Å | 0.00 |
| 2 | O1-C2-O3-H12 -180°; O1-C2-C4-O5 -175°; C2-C4-O5-H14 100°; C2-C4-C6-C7 -65°; C4-C6-C7-C8 103°; hydrogen bond O3-H···O5 1.93 Å | 0.34 |
| 3 | O1-C2-O3-H12 180°; O1-C2-C4-O5 177°; C2-C4-O5-H14 162°; C2-C4-C6-C7 173°; C4-C6-C7-C8 -118°; hydrogen bond O3-H···O5 1.89 Å | 0.54 |
| 4 | O1-C2-O3-H12 -1°; O1-C2-C4-O5 -14°; C2-C4-O5-H14 28°; C2-C4-C6-C7 -49°; C4-C6-C7-C8 109°; hydrogen bond O5-H···O1 2.18 Å | 0.85 |
| 5 | O1-C2-O3-H12 -2°; O1-C2-C4-O5 -22°; C2-C4-O5-H14 21°; C2-C4-C6-C7 64°; C4-C6-C7-C8 -119°; hydrogen bond O5-H···O1 2.12 Å | 1.03 |

**O=C(O)[C@@H](O)Cc1ccncc1**

| conformer | shape | relative energy (kcal/mol) |
| --- | --- | --- |
| 1 | O1-C2-O3-H13 0°; O1-C2-C4-O5 -2°; C2-C4-O5-H15 3°; C2-C4-C6-C7 -55°; C4-C6-C7-C8 101°; hydrogen bond O5-H···O1 2.06 Å | 0.00 |
| 2 | O1-C2-O3-H13 0°; O1-C2-C4-O5 -9°; C2-C4-O5-H15 7°; C2-C4-C6-C7 175°; C4-C6-C7-C8 82°; hydrogen bond O5-H···O1 2.07 Å | 1.00 |
| 3 | O1-C2-O3-H13 -180°; O1-C2-C4-O5 179°; C2-C4-O5-H15 175°; C2-C4-C6-C7 178°; C4-C6-C7-C8 96°; hydrogen bond O3-H···O5 1.90 Å | 2.13 |

**O=C(O)C[C@@H](O)CC1CCC1**

| conformer | shape | relative energy (kcal/mol) |
| --- | --- | --- |
| 1 | O1-C2-O3-H12 -1°; O1-C2-C4-C5 -11°; C2-C4-C5-O6 61°; C4-C5-O6-H16 -61°; C4-C5-C7-C8 175°; hydrogen bond O6-H···O1 2.09 Å | 0.00 |
| 2 | O1-C2-O3-H12 1°; O1-C2-C4-C5 24°; C2-C4-C5-O6 -62°; C4-C5-O6-H16 58°; C4-C5-C7-C8 177°; hydrogen bond O6-H···O1 2.06 Å | 0.68 |
| 3 | O1-C2-O3-H12 0°; O1-C2-C4-C5 126°; C2-C4-C5-O6 73°; C4-C5-O6-H16 -53°; C4-C5-C7-C8 178° | 2.08 |
| 4 | O1-C2-O3-H12 0°; O1-C2-C4-C5 39°; C2-C4-C5-O6 67°; C4-C5-O6-H16 -171°; C4-C5-C7-C8 177° | 2.26 |
| 5 | O1-C2-O3-H12 174°; O1-C2-C4-C5 -130°; C2-C4-C5-O6 -69°; C4-C5-O6-H16 169°; C4-C5-C7-C8 60°; hydrogen bond O3-H···O6 1.86 Å | 2.29 |